Electron affinities of radicals, calculated (gas phase, 298.15 K, from a machine-learned potential, ±0.5 kcal/mol)

{"radical": "[O]C(=O)C1CCC(Cl)C1", "anion": "O=C([O-])C1CCC(Cl)C1", "electron_affinity_kcal_per_mol": 84.3}
{"radical": "O=C(O)[C]1CCC(Cl)C1", "anion": "O=C(O)[C-]1CCC(Cl)C1", "electron_affinity_kcal_per_mol": 40.7}